Conformers, calculated (isolated molecules, atoms numbered as in the SMILES, hydrogens last, from a machine-learned potential, ±0.1 kcal/mol)

**CN1CCCC1**

conformer: shape | ΔE (kcal/mol)
1: differs in other angles | 0.00
2: differs in other angles | 2.86

**COC(=O)[C@H]1CCN(Br)C1**

1: C1-O2-C3-O4 -1°; O2-C3-C5-C6 172° | 0.00
2: C1-O2-C3-O4 1°; O2-C3-C5-C6 93° | 0.55
3: C1-O2-C3-O4 -1°; O2-C3-C5-C6 -178° | 0.59
4: C1-O2-C3-O4 0°; O2-C3-C5-C6 -49° | 0.97
5: C1-O2-C3-O4 1°; O2-C3-C5-C6 -46° | 1.13

**COC(=O)[C@H]1CCN(C(=O)O)C1**

1: C1-O2-C3-O4 -1°; O2-C3-C5-C6 177°; C7-N8-C9-O10 177°; N8-C9-O11-H21 -180° | 0.00
2: C1-O2-C3-O4 -1°; O2-C3-C5-C6 179°; C7-N8-C9-O10 179°; N8-C9-O11-H21 180° | 0.46

**COC(=O)[C@H]1CCN(C(=O)OC)C1**

1: C1-O2-C3-O4 -1°; O2-C3-C5-C6 178°; C7-N8-C9-O10 180°; N8-C9-O11-C12 -180° | 0.00
2: C1-O2-C3-O4 -1°; O2-C3-C5-C6 -180°; C7-N8-C9-O10 5°; N8-C9-O11-C12 -180° | 0.28
3: C1-O2-C3-O4 0°; O2-C3-C5-C6 174°; C7-N8-C9-O10 -176°; N8-C9-O11-C12 179° | 0.41
4: C1-O2-C3-O4 0°; O2-C3-C5-C6 -180°; C7-N8-C9-O10 -3°; N8-C9-O11-C12 179° | 0.46

**COC(=O)[C@H]1CCN(C(C)(C)C)C1**

1: C1-O2-C3-O4 -1°; O2-C3-C5-C6 171°; C7-N8-C9-C10 61° | 0.00
2: C1-O2-C3-O4 -1°; O2-C3-C5-C6 171°; C7-N8-C9-C10 58° | 0.06
3: C1-O2-C3-O4 -1°; O2-C3-C5-C6 -170°; C7-N8-C9-C10 170° | 0.18
4: C1-O2-C3-O4 1°; O2-C3-C5-C6 100°; C7-N8-C9-C10 -179° | 0.40
5: C1-O2-C3-O4 1°; O2-C3-C5-C6 56°; C7-N8-C9-C10 60° | 0.51

**COC(=O)[C@H]1CCN(C(F)(F)F)C1**

1: C1-O2-C3-O4 -1°; O2-C3-C5-C6 172°; C7-N8-C9-F10 -179° | 0.00
2: C1-O2-C3-O4 -1°; O2-C3-C5-C6 145°; C7-N8-C9-F10 -67° | 0.34
3: C1-O2-C3-O4 1°; O2-C3-C5-C6 68°; C7-N8-C9-F10 57° | 0.37
4: C1-O2-C3-O4 1°; O2-C3-C5-C6 101°; C7-N8-C9-F10 179° | 0.83
5: C1-O2-C3-O4 1°; O2-C3-C5-C6 -45°; C7-N8-C9-F10 -179° | 0.96